**Computed conformers (gas phase, atoms numbered as in the SMILES, hydrogens last, ±0.004 eV)**

**CN(C[C@H](C(F)F)[C@@H](OC(=O)O)OC(F)(F)F)c1ccccc1**

conformer	shape	energy above the lowest (eV)
1	C1-N2-C3-C4 96°; N2-C3-C4-C5 -89°; C3-C4-C5-F6 179°; C3-C4-C8-O9 -61°; C4-C8-O9-C10 -92°	0.000
2	C1-N2-C3-C4 -99°; N2-C3-C4-C5 -172°; C3-C4-C5-F6 -180°; C3-C4-C8-O9 -71°; C4-C8-O9-C10 -82°	0.003
3	C1-N2-C3-C4 -88°; N2-C3-C4-C5 -66°; C3-C4-C5-F6 -66°; C3-C4-C8-O9 -68°; C4-C8-O9-C10 -91°	0.013
4	C1-N2-C3-C4 -162°; N2-C3-C4-C5 174°; C3-C4-C5-F6 67°; C3-C4-C8-O9 58°; C4-C8-O9-C10 -146°	0.024
5	C1-N2-C3-C4 158°; N2-C3-C4-C5 -55°; C3-C4-C5-F6 -63°; C3-C4-C8-O9 -164°; C4-C8-O9-C10 -128°	0.042

**CN(CC(C)(C)C)[C@H]1[C@H](NN)NC[C@H]1[C@H](CN)c1cccc(F)c1**

conformer	shape	energy above the lowest (eV)
1	C1-N2-C3-C4 -91°; N2-C3-C4-C5 57°; C1-N2-C8-C9 150°; C8-C9-N10-N11 163°; C9-N10-N11-H42 80°	0.000
2	C1-N2-C3-C4 95°; N2-C3-C4-C5 62°; C1-N2-C8-C9 168°; C8-C9-N10-N11 180°; C9-N10-N11-H42 -169°; hydrogen bond N17-H···N2 2.07 Å	0.104
3	C1-N2-C3-C4 68°; N2-C3-C4-C5 159°; C1-N2-C8-C9 170°; C8-C9-N10-N11 172°; C9-N10-N11-H42 -39°	0.107
4	C1-N2-C3-C4 -115°; N2-C3-C4-C5 58°; C1-N2-C8-C9 -33°; C8-C9-N10-N11 172°; C9-N10-N11-H42 58°	0.140
5	C1-N2-C3-C4 98°; N2-C3-C4-C5 -57°; C1-N2-C8-C9 166°; C8-C9-N10-N11 -68°; C9-N10-N11-H42 -61°	0.150

**CN(CC(C)(C)C)[C@H]1[C@H](NN)NC[C@@H]1[C@H](CN)c1cccc(F)c1**

conformer	shape	energy above the lowest (eV)
1	C1-N2-C3-C4 97°; N2-C3-C4-C5 -57°; C1-N2-C8-C9 73°; C8-C9-N10-N11 176°; C9-N10-N11-H42 46°; hydrogen bond N11-H···N12 2.28 Å	0.000
2	C1-N2-C3-C4 -104°; N2-C3-C4-C5 -67°; C1-N2-C8-C9 -71°; C8-C9-N10-N11 -79°; C9-N10-N11-H42 85°; hydrogen bond N11-H···N12 2.24 Å; hydrogen bond N17-H···N2 2.03 Å	0.053
3	C1-N2-C3-C4 121°; N2-C3-C4-C5 -60°; C1-N2-C8-C9 -72°; C8-C9-N10-N11 -179°; C9-N10-N11-H42 -91°	0.075
4	C1-N2-C3-C4 98°; N2-C3-C4-C5 65°; C1-N2-C8-C9 -171°; C8-C9-N10-N11 174°; C9-N10-N11-H42 77°	0.132
5	C1-N2-C3-C4 99°; N2-C3-C4-C5 -57°; C1-N2-C8-C9 176°; C8-C9-N10-N11 -178°; C9-N10-N11-H42 -92°	0.136

**CN(CC(C)(C)C)c1cnco1**

conformer	shape	energy above the lowest (eV)
1	C1-N2-C3-C4 -104°; N2-C3-C4-C5 59°; C1-N2-C8-C9 5°	0.000
2	C1-N2-C3-C4 -110°; N2-C3-C4-C5 58°; C1-N2-C8-C9 -153°	0.027
3	C1-N2-C3-C4 109°; N2-C3-C4-C5 -59°; C1-N2-C8-C9 -115°	0.097

**CN(CC(C)(C)S)c1ncc2cc(Cl)cnc2n1**

conformer	shape	energy above the lowest (eV)
1	C1-N2-C3-C4 -92°; N2-C3-C4-C5 -61°; C3-C4-S7-H30 66°; C1-N2-C8-N9 6°	0.000
2	C1-N2-C3-C4 89°; N2-C3-C4-C5 60°; C3-C4-S7-H30 -65°; C1-N2-C8-N9 175°	0.004
3	C1-N2-C3-C4 -95°; N2-C3-C4-C5 177°; C3-C4-S7-H30 -70°; C1-N2-C8-N9 -173°	0.004
4	C1-N2-C3-C4 -91°; N2-C3-C4-C5 -65°; C3-C4-S7-H30 -67°; C1-N2-C8-N9 6°	0.025
5	C1-N2-C3-C4 -87°; N2-C3-C4-C5 -57°; C3-C4-S7-H30 173°; C1-N2-C8-N9 -176°	0.035

**CN(CC(C)(C)c1c[nH]nn1)c1nccnn1**

conformer	shape	energy above the lowest (eV)
1	C1-N2-C3-C4 -88°; N2-C3-C4-C5 180°; C3-C4-C7-C8 -118°; C1-N2-C12-N13 4°	0.000
2	C1-N2-C3-C4 93°; N2-C3-C4-C5 -58°; C3-C4-C7-C8 -115°; C1-N2-C12-N13 -6°	0.057
3	C1-N2-C3-C4 83°; N2-C3-C4-C5 176°; C3-C4-C7-C8 56°; C1-N2-C12-N13 -6°	0.072